Bond lengths and angles (calculated, isolated molecules, atoms numbered as in the SMILES, hydrogens last)

**CC(=O)O[C@@H]1CC[C@H](C(C)C)C1=O**

| bond | length (Å) |
| --- | --- |
| C1-C2 | 1.497 |
| C2=O3 | 1.201 |
| C2-O4 | 1.356 |
| O4-C5 | 1.415 |
| C5-C6 | 1.516 |
| C6-C7 | 1.539 |
| C7-C8 | 1.544 |
| C8-C9 | 1.535 |
| C9-C10 | 1.525 |
| C9-C11 | 1.523 |
| C8-C12 | 1.523 |
| C12=O13 | 1.204 |
| C12-C5 | 1.524 |

| angle | value (degrees) |
| --- | --- |
| C1-C2-O3 | 126.0 |
| C1-C2-O4 | 110.5 |
| O3-C2-O4 | 123.5 |
| C2-O4-C5 | 115.4 |
| O4-C5-C6 | 112.9 |
| O4-C5-C12 | 111.6 |
| C6-C5-C12 | 102.5 |
| C5-C6-C7 | 102.5 |
| C6-C7-C8 | 106.0 |
| C7-C8-C9 | 116.2 |
| C7-C8-C12 | 103.9 |
| C9-C8-C12 | 111.0 |
| C8-C9-C10 | 112.5 |
| C8-C9-C11 | 110.8 |

**COc1cccnc1C=O**

| bond | length (Å) |
| --- | --- |
| C1-O2 | 1.417 |
| O2-C3 | 1.343 |
| C3:C4 | 1.394 |
| C4:C5 | 1.388 |
| C5:C6 | 1.388 |
| C6:N7 | 1.331 |
| N7:C8 | 1.336 |
| C8-C9 | 1.489 |
| C9=O10 | 1.207 |
| C8:C3 | 1.409 |

| angle | value (degrees) |
| --- | --- |
| C1-O2-C3 | 117.2 |
| O2-C3-C4 | 124.3 |
| O2-C3-C8 | 117.8 |
| C4-C3-C8 | 117.9 |
| C3-C4-C5 | 118.8 |
| C4-C5-C6 | 119.4 |
| C5-C6-N7 | 122.3 |
| C6-N7-C8 | 119.1 |
| N7-C8-C9 | 112.8 |
| N7-C8-C3 | 122.5 |
| C9-C8-C3 | 124.6 |
| C8-C9-O10 | 126.5 |

**C=CCC(=O)/C=C\CS(C)(=O)=O**

| bond | length (Å) |
| --- | --- |
| C1=C2 | 1.332 |
| C2-C3 | 1.502 |
| C3-C4 | 1.517 |
| C4=O5 | 1.217 |
| C4-C6 | 1.483 |
| C6=C7 | 1.341 |
| C7-C8 | 1.491 |
| C8-S9 | 1.787 |
| S9-C10 | 1.763 |
| S9=O11 | 1.432 |
| S9=O12 | 1.435 |

| angle | value (degrees) |
| --- | --- |
| C1-C2-C3 | 124.2 |
| C2-C3-C4 | 109.4 |
| C3-C4-O5 | 121.1 |
| C3-C4-C6 | 115.7 |
| O5-C4-C6 | 123.1 |
| C4-C6-C7 | 125.4 |
| C6-C7-C8 | 126.5 |
| C7-C8-S9 | 111.8 |
| C8-S9-C10 | 104.2 |
| C8-S9-O11 | 107.2 |
| C8-S9-O12 | 107.5 |
| C10-S9-O11 | 108.5 |
| C10-S9-O12 | 108.3 |
| O11-S9-O12 | 120.0 |